# Reaction enthalpies from bond strengths (computed, gas phase, 298.15 K, bond dissociation enthalpies in kJ/mol, ±1.9 kJ/mol)

C=CC(=O)CC#N + [H][H] (hydrogen) -> C=CC=O (acrolein) + CC#N (acetonitrile): ΔH -37.2 kJ/mol
  broken: C-C in C=CC(=O)CC#N 309.5, H-H in [H][H] (hydrogen) 435.4
  formed: C-H in C=CC=O (acrolein) 379.0, C-H in CC#N (acetonitrile) 403.1

NC(=O)COC(=O)C(O)Br + C (methane) -> CC(O)C(=O)OCC(N)=O + Br (hydrogen bromide): ΔH -8.6 kJ/mol
  broken: C-Br in NC(=O)COC(=O)C(O)Br 236.3, C-H in C (methane) 438.0
  formed: C-C in CC(O)C(=O)OCC(N)=O 318.2, Br-H in Br (hydrogen bromide) 364.7

CCc1ncno1 + S (hydrogen sulfide) -> Sc1ncno1 + CC (ethane): ΔH 36.4 kJ/mol
  broken: C-C in CCc1ncno1 474.9, S-H in S (hydrogen sulfide) 380.5
  formed: C-S in Sc1ncno1 396.2, C-H in CC (ethane) 422.8